## Electron affinities of radicals (computed, gas phase, 298.15 K, from a machine-learned potential, ±0.5 kcal/mol)

radical: anion, electron affinity (kcal/mol)
CN(C)[C]1CC(Cc2ccccc2)CCC1=O: CN(C)[C-]1CC(Cc2ccccc2)CCC1=O, 31.4
CN(C)[C]1CC(c2ccccc2)CCC1=O: CN(C)[C-]1CC(c2ccccc2)CCC1=O, 32.1
CN(C)[C]1CC(S)CCC1=O: CN(C)[C-]1CC(S)CCC1=O, 34.7
CN(C)[C]1CC(Cl)CCC1=O: CN(C)[C-]1CC(Cl)CCC1=O, 36.3
CN(C)[C]1CC([N+](=O)[O-])CCC1=O: CN(C)[C-]1CC([N+](=O)[O-])CCC1=O, 40.8
CN(C)C1CC(Cc2ccccc2)C[CH]C1=O: CN(C)C1CC(Cc2ccccc2)C[CH-]C1=O, 42.7
CN(C)C1CC(c2ccccc2)C[CH]C1=O: CN(C)C1CC(c2ccccc2)C[CH-]C1=O, 43.9
CN(C)C1CC(S)C[CH]C1=O: CN(C)C1CC(S)C[CH-]C1=O, 46.6
CN(C)C1CC(Cl)C[CH]C1=O: CN(C)C1CC(Cl)C[CH-]C1=O, 49.7
CN(C)C1CC([N+](=O)[O-])C[CH]C1=O: CN(C)C1CC([N+](=O)[O-])C[CH-]C1=O, 52.4
CN(C)C1C[CH]C(=O)C(C#N)C1: CN(C)C1C[CH-]C(=O)C(C#N)C1, 52.8
CN(C)C1CC([S])CCC1=O: CN(C)C1CC([S-])CCC1=O, 57.6
CN(C)C1CCC(=O)[C](C#N)C1: CN(C)C1CCC(=O)[C-](C#N)C1, 61.3